# Electron affinities of radicals (computed, gas phase, 298.15 K, ±0.6 kcal/mol)

radical,anion,electron affinity (kcal/mol)
[NH]C(=O)C1CCC=CC1Cc1ccccc1,[NH-]C(=O)C1CCC=CC1Cc1ccccc1,70.1
NC(=O)[C]1CCC=CC1Cc1ccccc1,NC(=O)[C-]1CCC=CC1Cc1ccccc1,35.0
[NH]C1C=CCCC1c1ccc(C(F)(F)F)cc1,[NH-]C1C=CCCC1c1ccc(C(F)(F)F)cc1,33.3
[NH]C1C=CCCC1c1ccc([N+](=O)[O-])cc1,[NH-]C1C=CCCC1c1ccc([N+](=O)[O-])cc1,36.9
[NH]C1CCC=CC1Cl,[NH-]C1CCC=CC1Cl,28.8
[NH]CC1C=CCCC1,[NH-]CC1C=CCCC1,19.0
[NH]CC1CC=CCC1,[NH-]CC1CC=CCC1,18.7
[NH]c1ccc(C2C=CCCC2CO)cc1,[NH-]c1ccc(C2C=CCCC2CO)cc1,42.2
Nc1ccc(C2C=CCCC2C[O])cc1,Nc1ccc(C2C=CCCC2C[O-])cc1,48.5
[NH]c1ccc(C2CCC=CC2[SiH3])cc1,[NH-]c1ccc(C2CCC=CC2[SiH3])cc1,40.0